**Conformers (computed, gas phase, atoms numbered as in the SMILES, hydrogens last, machine-learned potential, ±0.4 kJ/mol)**

CN(C=O)C[Si](C)(C)C

conformer  shape                                                  relative energy (kJ/mol)
1          C1-N2-C3-O4 178°; C1-N2-C5-Si6 92°; N2-C5-Si6-C7 -66°  0.00
2          C1-N2-C3-O4 3°; C1-N2-C5-Si6 -89°; N2-C5-Si6-C7 -179°  5.87

C#CCO/C=C/C1CC1

conformer  shape                                                 relative energy (kJ/mol)
1          C2-C3-O4-C5 -73°; C3-O4-C5-C6 3°; C5-C6-C7-C8 -101°   0.00
2          C2-C3-O4-C5 74°; C3-O4-C5-C6 -3°; C5-C6-C7-C8 -101°   0.05
3          C2-C3-O4-C5 -179°; C3-O4-C5-C6 -1°; C5-C6-C7-C8 33°   1.06
4          C2-C3-O4-C5 -67°; C3-O4-C5-C6 168°; C5-C6-C7-C8 30°   5.33
5          C2-C3-O4-C5 -65°; C3-O4-C5-C6 -165°; C5-C6-C7-C8 27°  5.54

19
C#CCO/C=C/C1CC1 conformer 1, 0.00 kJ/mol
C -1.5333 -2.9177 0.8797
C -0.5432 -2.4078 1.3383
C 0.6639 -1.8073 1.9130
O 0.5272 -0.4250 2.1824
C 0.5287 0.4059 1.1033
C 0.5839 0.0739 -0.1876
C 0.5765 1.0871 -1.2700
C -0.7009 1.3642 -2.0199
C -0.1204 2.4064 -1.1033
H -2.4085 -3.3607 0.4736
H 0.8758 -2.2694 2.8738
H 1.5163 -1.9769 1.2508
H 0.4770 1.4346 1.4285
H 0.6151 -0.9635 -0.4939
H 1.4716 1.1113 -1.8787
H -0.6412 1.5293 -3.0846
H -1.5850 0.8470 -1.6786
H -0.6403 2.5929 -0.1766
H 0.3367 3.2755 -1.5502

19
C#CCO/C=C/C1CC1 conformer 2, 0.05 kJ/mol
C 3.1850 1.9428 -0.5539
C 2.8230 0.8018 -0.6865
C 2.4072 -0.5923 -0.8617
O 1.8426 -1.1599 0.3048
C 0.5826 -0.7568 0.6284
C -0.1743 0.1509 0.0089
C -1.5548 0.4645 0.4502
C -2.7291 -0.1284 -0.2855
C -2.4158 -0.5686 1.1184
H 3.4992 2.9492 -0.4306
H 3.2765 -1.2042 -1.0886
H 1.7016 -0.6682 -1.6930
H 0.2352 -1.2932 1.4990
H 0.2088 0.7149 -0.8317
H -1.7031 1.4815 0.7912
H -2.5042 -0.8237 -1.0803
H -3.5974 0.4920 -0.4452
H -3.0712 -0.2413 1.9105
H -2.0118 -1.5610 1.2455

19
C#CCO/C=C/C1CC1 conformer 3, 1.06 kJ/mol
C -2.0180 -4.3396 -1.0419
C -1.5799 -3.2226 -0.9467
C -1.0491 -1.8669 -0.8725
O -0.9052 -1.5072 0.4898
C -0.4277 -0.2551 0.7090
C -0.0702 0.6585 -0.1980
C 0.4433 1.9955 0.1881
C 1.2534 2.1885 1.4378
C 1.9178 2.2889 0.0922
H -2.4053 -5.3251 -1.1164
H -0.0797 -1.8160 -1.3761
H -1.7283 -1.1711 -1.3727
H -0.3605 -0.0613 1.7697
H -0.1542 0.4562 -1.2578
H -0.1991 2.8254 -0.0789
H 1.1048 3.0978 1.9991
H 1.4774 1.3176 2.0342
H 2.5600 1.4724 -0.2025
H 2.2205 3.2642 -0.2563

19
C#CCO/C=C/C1CC1 conformer 4, 5.33 kJ/mol
C -1.6123 -0.1723 3.1685
C -0.6721 -0.8314 2.8044
C 0.4674 -1.6245 2.3352
O 1.2973 -0.9121 1.4358
C 0.6961 -0.6185 0.2439
C 1.2408 0.2324 -0.6214
C 0.6348 0.5488 -1.9345
C -0.8539 0.5084 -2.1288
C -0.1368 1.8310 -2.1098
H -2.4368 0.4120 3.4941
H 0.1041 -2.5432 1.8665
H 1.1026 -1.8978 3.1735
H -0.2371 -1.1340 0.0462
H 2.1748 0.7138 -0.3572
H 1.2229 0.2539 -2.7944
H -1.4686 0.2700 -1.2745
H -1.2305 0.1504 -3.0744
H -0.0298 2.3663 -3.0408
H -0.2630 2.4467 -1.2322

O=C(Cc1cncc(CCO)n1)c1csnc1C(F)F

conformer  shape                                                                                                                             relative energy (kJ/mol)
1          O1-C2-C3-C4 91°; C2-C3-C4-C5 -133°; C7-C8-C9-C10 -163°; C8-C9-C10-O11 -68°; C9-C10-O11-H29 62°; hydrogen bond O11-H···N12 2.08 Å  0.00
2          O1-C2-C3-C4 120°; C2-C3-C4-C5 141°; C7-C8-C9-C10 -168°; C8-C9-C10-O11 -68°; C9-C10-O11-H29 73°; hydrogen bond O11-H···N12 2.23 Å  5.00
3          O1-C2-C3-C4 -13°; C2-C3-C4-C5 86°; C7-C8-C9-C10 -136°; C8-C9-C10-O11 -70°; C9-C10-O11-H29 51°; hydrogen bond O11-H···N12 2.04 Å   6.18
4          O1-C2-C3-C4 107°; C2-C3-C4-C5 -72°; C7-C8-C9-C10 83°; C8-C9-C10-O11 62°; C9-C10-O11-H29 -172°                                     6.69
5          O1-C2-C3-C4 94°; C2-C3-C4-C5 -166°; C7-C8-C9-C10 154°; C8-C9-C10-O11 71°; C9-C10-O11-H29 -61°; hydrogen bond O11-H···N12 2.09 Å   6.72

COC/N=C/CCc1ccccc1

conformer  shape                                                                                     relative energy (kJ/mol)
1          C1-O2-C3-N4 82°; O2-C3-N4-C5 10°; N4-C5-C6-C7 129°; C5-C6-C7-C8 -55°; C6-C7-C8-C9 117°    0.00
2          C1-O2-C3-N4 -65°; O2-C3-N4-C5 130°; N4-C5-C6-C7 125°; C5-C6-C7-C8 -56°; C6-C7-C8-C9 110°  1.67
3          C1-O2-C3-N4 68°; O2-C3-N4-C5 126°; N4-C5-C6-C7 -1°; C5-C6-C7-C8 178°; C6-C7-C8-C9 86°     2.77
4          C1-O2-C3-N4 -66°; O2-C3-N4-C5 128°; N4-C5-C6-C7 105°; C5-C6-C7-C8 58°; C6-C7-C8-C9 73°    5.40
5          C1-O2-C3-N4 -68°; O2-C3-N4-C5 -131°; N4-C5-C6-C7 109°; C5-C6-C7-C8 178°; C6-C7-C8-C9 80°  5.61

COC/N=C\CCc1ccccc1

conformer  shape                                                                                      relative energy (kJ/mol)
1          C1-O2-C3-N4 -67°; O2-C3-N4-C5 -175°; N4-C5-C6-C7 -105°; C5-C6-C7-C8 68°; C6-C7-C8-C9 -93°  0.00
2          C1-O2-C3-N4 -69°; O2-C3-N4-C5 -60°; N4-C5-C6-C7 105°; C5-C6-C7-C8 -179°; C6-C7-C8-C9 82°   6.41
3          C1-O2-C3-N4 66°; O2-C3-N4-C5 168°; N4-C5-C6-C7 -102°; C5-C6-C7-C8 -180°; C6-C7-C8-C9 -87°  6.56
4          C1-O2-C3-N4 65°; O2-C3-N4-C5 179°; N4-C5-C6-C7 99°; C5-C6-C7-C8 -180°; C6-C7-C8-C9 89°     6.92

CN(C)CN(C)[N+](=O)[O-]

conformer  shape                                                 relative energy (kJ/mol)
1          C1-N2-C4-N5 -61°; N2-C4-N5-C6 105°; C4-N5-N7-O8 21°   0.00
2          C1-N2-C4-N5 -168°; N2-C4-N5-C6 52°; C4-N5-N7-O8 159°  0.38
3          C1-N2-C4-N5 -165°; N2-C4-N5-C6 72°; C4-N5-N7-O8 25°   3.39
4          C1-N2-C4-N5 68°; N2-C4-N5-C6 -116°; C4-N5-N7-O8 -13°  10.41
5          C1-N2-C4-N5 58°; N2-C4-N5-C6 54°; C4-N5-N7-O8 -158°   17.48